# Bonds broken and formed, computed (gas phase, 298.15 K, bond dissociation enthalpies in kJ/mol, machine-learned potential, ±1.8 kJ/mol)

CC#CC(C)=S + water, O -> methanol, CO + C#CC(C)=S
Broken: C-C in CC#CC(C)=S 505.0, O-H in water, O 496.4
Formed: C-O in methanol, CO 384.1, C-H in C#CC(C)=S 531.1
ΔH = 1001.4 - 915.2 = 86.2 kJ/mol